Tautomers, computed (isolated molecules, 298.15 K, ±0.5 kcal/mol)

tautomer A: tautomer B, ΔH (A to B) (kcal/mol), ΔG (A to B) (kcal/mol)
- COC(O)=CNCS(C)(=O)=O: COC(=O)CNCS(C)(=O)=O, -26.8, -25.8
- C=CC(CO)OC(=C)O: C=CC(CO)OC(C)=O, -26.2, -26.5
- C=C(O)c1cc2c(o1)CC(=N)C=C2: CC(=O)c1cc2ccc(N)cc2o1, -34.3, -34.3
- CC(=O)c1cc2c(o1)=CC(=N)CC=2: CC(=O)c1cc2ccc(N)cc2o1, -31.7, -31.1
- C=C(O)c1cc2c(o1)=CC(=N)CC=2: CC(=O)c1cc2ccc(N)cc2o1, -41.2, -41.2
- C=C(O)c1cc2ccc(N)cc2o1: CC(=O)c1cc2ccc(N)cc2o1, -11.6, -12.1
- NC(=O)CNC(=O)OC=[N+]([O-])O: NC(=O)CNC(=O)OC[N+](=O)[O-], -17.8, -16.2
- N=C(O)CN=C(O)OC[N+](=O)[O-]: NC(=O)CNC(=O)OC[N+](=O)[O-], -31.3, -31.4
- NC(O)=CNC(=O)OC[N+](=O)[O-]: NC(=O)CNC(=O)OC[N+](=O)[O-], -21.2, -21.8
- NC(O)=CN=C(O)OC[N+](=O)[O-]: NC(=O)CNC(=O)OC[N+](=O)[O-], -37.6, -37.6
- OCCC(O)C=CC(O)=C1CO1: O=C(C=CC(O)CCO)C1CO1, -20.4, -19.0
- Cc1ccc2ccc(=O)[nH]c2c1: Cc1ccc2ccc(O)nc2c1, 2.8, 3.2
- C=c1ccc2c(c1)NC(=O)CC=2: Cc1ccc2ccc(O)nc2c1, -24.2, -24.0
- Cc1ccc2c(c1)=NC(=O)CC=2: Cc1ccc2ccc(O)nc2c1, -34.3, -33.6
- C=c1ccc2c(c1)N=C(O)CC=2: Cc1ccc2ccc(O)nc2c1, -33.3, -33.5